Computed vibrations (gas phase, harmonic)

**NC(=O)c1nccc(C(F)(F)F)n1, C6H4F3N3O**

Frequencies (harmonic, cm-1): 25, 41, 120, 128, 149, 245, 273, 309, 326, 375, 417, 426, 508, 515, 592, 594, 635, 663, 674, 757, 775, 834, 868, 882, 1011, 1012, 1095, 1123, 1152, 1207, 1225, 1229, 1253, 1354, 1370, 1454, 1486, 1602, 1616, 1633, 1792, 3191, 3241, 3607, 3751
Zero-point energy: 284.3 kJ/mol
Entropy at 298.15 K (vibrations below 60 cm^-1 counted as 60): 436.2 J/(mol K)
Rotational constants (GHz): 1.596, 0.505, 0.411

**COC(=O)c1cnc(OC(C)=O)cn1, C8H8N2O4**

Frequencies (harmonic, cm-1): 31, 39, 55, 72, 92, 122, 153, 161, 192, 274, 321, 333, 392, 418, 429, 506, 528, 591, 602, 640, 715, 748, 809, 835, 873, 922, 950, 976, 1008, 1029, 1049, 1072, 1170, 1186, 1219, 1229, 1234, 1280, 1309, 1339, 1391, 1411, 1479, 1480, 1486, 1497, 1506, 1513, 1593, 1621, 1776, 1832, 3068, 3069, 3145, 3150, 3186, 3187, 3210, 3217
Zero-point energy: 423.0 kJ/mol
Entropy at 298.15 K (vibrations below 60 cm^-1 counted as 60): 487.7 J/(mol K)
Rotational constants (GHz): 2.463, 0.298, 0.276

**C=Cc1c2c(n(C(=O)O)c1C(=O)CB(O)O)C[C@@H]([N+](=O)[O-])CC2, C13H15BN2O7**

Frequencies (harmonic, cm-1): 21, 27, 32, 44, 59, 65, 72, 99, 118, 121, 165, 169, 181, 183, 220, 239, 271, 291, 328, 339, 348, 359, 381, 387, 431, 434, 482, 494, 522, 534, 556, 573, 581, 612, 615, 651, 660, 681, 702, 735, 762, 773, 778, 805, 815, 846, 860, 878, 890, 898, 948, 954, 989, 1010, 1015, 1035, 1035, 1072, 1085, 1114, 1117, 1139, 1170, 1194, 1208, 1216, 1234, 1257, 1286, 1314, 1323, 1332, 1336, 1365, 1379, 1384, 1397, 1404, 1411, 1436, 1447, 1455, 1458, 1464, 1486, 1491, 1502, 1557, 1606, 1649, 1682, 1697, 1820, 3017, 3024, 3058, 3061, 3081, 3110, 3125, 3130, 3140, 3144, 3152, 3242, 3696, 3794, 3850
Zero-point energy: 760.7 kJ/mol
Entropy at 298.15 K (vibrations below 60 cm^-1 counted as 60): 641.1 J/(mol K)
Rotational constants (GHz): 0.495, 0.158, 0.133

**C#C[C@@]1(OC)N[C@](CC)(C(=O)OC)[C@H](C)O1, C11H17NO4**

Frequencies (harmonic, cm-1): 34, 41, 84, 94, 99, 108, 133, 155, 161, 166, 191, 198, 221, 228, 254, 287, 312, 328, 337, 365, 415, 432, 468, 500, 540, 561, 614, 654, 659, 667, 741, 766, 772, 816, 821, 857, 921, 935, 992, 1006, 1043, 1053, 1068, 1080, 1117, 1132, 1143, 1165, 1185, 1186, 1188, 1208, 1226, 1238, 1268, 1292, 1342, 1347, 1375, 1384, 1412, 1418, 1450, 1479, 1480, 1489, 1496, 1500, 1500, 1507, 1507, 1508, 1515, 1522, 1792, 2177, 3039, 3040, 3044, 3051, 3068, 3091, 3099, 3114, 3115, 3126, 3133, 3134, 3153, 3158, 3184, 3462, 3563
Zero-point energy: 719.5 kJ/mol
Entropy at 298.15 K (vibrations below 60 cm^-1 counted as 60): 556.2 J/(mol K)
Rotational constants (GHz): 0.831, 0.419, 0.355

**CC(=O)OCNC(=O)c1cccc(C2CC2)c1, C13H15NO3**

Frequencies (harmonic, cm-1): 17, 32, 53, 55, 70, 77, 109, 122, 149, 182, 216, 248, 322, 342, 351, 381, 406, 428, 470, 526, 545, 584, 596, 619, 669, 702, 710, 761, 767, 796, 822, 836, 855, 886, 901, 925, 943, 951, 989, 1003, 1016, 1047, 1053, 1058, 1075, 1076, 1087, 1108, 1133, 1138, 1178, 1187, 1206, 1210, 1247, 1273, 1306, 1323, 1343, 1351, 1409, 1419, 1444, 1466, 1477, 1480, 1485, 1488, 1508, 1526, 1548, 1636, 1655, 1748, 1785, 3068, 3114, 3144, 3145, 3148, 3172, 3172, 3177, 3184, 3197, 3199, 3217, 3231, 3245, 3645
Zero-point energy: 687.6 kJ/mol
Entropy at 298.15 K (vibrations below 60 cm^-1 counted as 60): 546.6 J/(mol K)
Rotational constants (GHz): 0.694, 0.255, 0.213

**NN[C@@H]1C[C@@H]2CSC[C@@H](CO)[C@H]2C[C@H]1NCOc1cnc[nH]1, C14H25N5O2S**

Frequencies (harmonic, cm-1): 13, 22, 33, 49, 70, 86, 90, 111, 128, 141, 150, 178, 206, 219, 226, 266, 274, 304, 308, 313, 325, 336, 348, 385, 417, 430, 459, 469, 471, 483, 512, 556, 570, 591, 668, 672, 674, 724, 758, 773, 778, 781, 799, 809, 836, 840, 881, 905, 920, 930, 947, 967, 976, 992, 1016, 1037, 1047, 1060, 1067, 1079, 1088, 1090, 1097, 1106, 1123, 1127, 1132, 1145, 1159, 1170, 1206, 1214, 1218, 1234, 1246, 1250, 1263, 1272, 1278, 1282, 1286, 1298, 1304, 1311, 1319, 1322, 1341, 1352, 1362, 1370, 1378, 1380, 1391, 1403, 1409, 1417, 1422, 1457, 1466, 1467, 1474, 1484, 1490, 1507, 1518, 1525, 1531, 1534, 1634, 1682, 2948, 2969, 2998, 3012, 3016, 3021, 3025, 3027, 3039, 3042, 3049, 3053, 3059, 3090, 3092, 3103, 3103, 3264, 3274, 3451, 3502, 3528, 3568, 3680, 3849
Zero-point energy: 1069.3 kJ/mol
Entropy at 298.15 K (vibrations below 60 cm^-1 counted as 60): 639.4 J/(mol K)
Rotational constants (GHz): 0.345, 0.132, 0.108